A relaxed molecule, calculated positions (Å). Atoms in the order of the SMILES, hydrogens last

{"atoms": ["C", "C", "C", "N", "C", "C", "O", "C", "H", "H", "H", "H", "H", "H", "H", "H", "H"],
 "positions": [[0.883, 3.033, -1.067], [0.306, 2.038, -1.428], [-0.379, 0.824, -1.879], [0.292, -0.392, -1.42], [0.103, -0.725, -0.21], [0.756, -1.948, 0.349], [-0.694, 0.023, 0.597], [-0.864, -0.36, 1.954], [1.389, 3.909, -0.748], [-0.376, 0.807, -2.967], [-1.417, 0.862, -1.543], [1.331, -2.41, -0.445], [0.018, -2.658, 0.72], [1.422, -1.695, 1.173], [-1.509, 0.394, 2.391], [0.085, -0.371, 2.487], [-1.343, -1.335, 2.037]]}

Bonds of each atom but hydrogen, with their lengths:
C1: C2 1.206, H9 1.061
C2: C1 1.206, C3 1.465
C3: C2 1.465, N4 1.463, H10 1.088, H11 1.092
N4: C3 1.463, C5 1.269
C5: N4 1.269, C6 1.495, O7 1.359
C6: C5 1.495, H12 1.084, H13 1.089, H14 1.089
O7: C5 1.359, C8 1.420
C8: O7 1.420, H15 1.084, H16 1.088, H17 1.089

Double bond: N4=C5
Triple bond: C1#C2

N4=C5 Z: C3 and O7 on the same side

SMILES: C#CC/N=C(/C)OC